# Bond dissociation enthalpies, calculated (isolated molecules, 298.15 K, some bonds left out, ±0.5 kcal/mol)

## C[Si](C)(C)C=CC(O)C=O

| bond | radicals formed | bond dissociation enthalpy (kcal/mol) |
| --- | --- | --- |
| C-C | C[Si](C)(C)C=C[CH]O + [CH]=O | 65.7 |
| C-H | C[Si](C)(C)C=C[C](O)C=O + [H] | 67.8 |
| C-O | C[Si](C)(C)C=C[CH]C=O + [OH] | 76.2 |
| C-C | [CH]=C[Si](C)(C)C + O=C[CH]O | 78.2 |
| C-Si | [CH3] + C[Si](C)C=CC(O)C=O | 91.2 |
| C-H | C[Si](C)(C)C=CC(O)[C]=O + [H] | 91.6 |
| C-H | [CH2][Si](C)(C)C=CC(O)C=O + [H] | 101.5 |
| C-H | C[Si](C)(C)[C]=CC(O)C=O + [H] | 102.6 |
| C-Si | C[Si](C)C + [CH]=CC(O)C=O | 102.8 |
| C-H | C[Si](C)(C)C=[C]C(O)C=O + [H] | 106.9 |
| O-H | C[Si](C)(C)C=CC([O])C=O + [H] | 108.4 |

## CSC(C)CCC(C)(C)C

| bond | radicals formed | bond dissociation enthalpy (kcal/mol) |
| --- | --- | --- |
| C-S | C[S] + C[CH]CCC(C)(C)C | 71.7 |
| C-S | [CH3] + CC([S])CCC(C)(C)C | 73.2 |
| C-C | C[CH]SC + [CH2]CC(C)(C)C | 81.1 |
| C-C | CS[CH]CCC(C)(C)C + [CH3] | 82.3 |
| C-C | [CH2]CC(C)SC + C[C](C)C | 85.7 |
| C-C | CSC(C)CC[C](C)C + [CH3] | 86.8 |
| C-C | [CH2]C(C)SC + [CH2]C(C)(C)C | 87.6 |
| C-H | CS[C](C)CCC(C)(C)C + [H] | 91.6 |
| C-H | [CH2]SC(C)CCC(C)(C)C + [H] | 93.3 |
| C-H | CSC(C)[CH]CC(C)(C)C + [H] | 96.7 |
| C-H | CSC(C)C[CH]C(C)(C)C + [H] | 99.0 |
| C-H | [CH2]C(CCC(C)(C)C)SC + [H] | 100.6 |
| C-H | [CH2]C(C)(C)CCC(C)SC + [H] | 101.8 |

## CCc1ccc2nc(C3CC3)[nH]c2c1

| bond | radicals formed | bond dissociation enthalpy (kcal/mol) |
| --- | --- | --- |
| C-C | [CH3] + [CH2]c1ccc2nc(C3CC3)[nH]c2c1 | 76.8 |
| C-H | C[CH]c1ccc2nc(C3CC3)[nH]c2c1 + [H] | 87.1 |
| N-H | CCc1ccc2c(c1)[N]C(C1CC1)=N2 + [H] | 95.1 |
| C-H | CCc1ccc2nc([C]3CC3)[nH]c2c1 + [H] | 100.2 |
| C-H | [CH2]Cc1ccc2nc(C3CC3)[nH]c2c1 + [H] | 101.6 |
| C-C | [CH2]C + [c]1ccc2nc(C3CC3)[nH]c2c1 | 102.2 |
| C-H | CCc1ccc2nc(C3[CH]C3)[nH]c2c1 + [H] | 108.8 |
| C-H | CCc1[c]cc2nc(C3CC3)[nH]c2c1 + [H] | 112.8 |
| C-H | CCc1[c]c2[nH]c(C3CC3)nc2cc1 + [H] | 113.2 |
| C-H | CCc1c[c]c2nc(C3CC3)[nH]c2c1 + [H] | 114.2 |
| C-C | CCc1ccc2n[c][nH]c2c1 + [CH]1CC1 | 119.6 |

## NC(CO)C[N+](=O)[O-]

| bond | radicals formed | bond dissociation enthalpy (kcal/mol) |
| --- | --- | --- |
| C-N | [CH2]C(N)CO + O=[N+][O-] | 61.4 |
| C-C | N[CH]C[N+](=O)[O-] + [CH2]O | 78.7 |
| C-C | N[CH]CO + [CH2][N+](=O)[O-] | 84.9 |
| C-N | [NH2] + O=[N+]([O-])C[CH]CO | 87.7 |
| C-H | N[C](CO)C[N+](=O)[O-] + [H] | 90.6 |
| C-H | NC([CH]O)C[N+](=O)[O-] + [H] | 93.6 |
| C-O | [CH2]C(N)C[N+](=O)[O-] + [OH] | 97.0 |
| C-H | NC([CH][N+](=O)[O-])CO + [H] | 97.4 |
| N-H | [NH]C(CO)C[N+](=O)[O-] + [H] | 102.1 |
| O-H | NC(C[O])C[N+](=O)[O-] + [H] | 106.9 |

## O=C(O)C(=NC1CCOC1)C1CCCC1

| bond | radicals formed | bond dissociation enthalpy (kcal/mol) |
| --- | --- | --- |
| C-N | [N]=C(C(=O)O)C1CCCC1 + [CH]1CCOC1 | 77.1 |
| C-H | O=C(O)C(=N[C]1CCOC1)C1CCCC1 + [H] | 82.7 |
| C-H | O=C(O)C(=NC1CCOC1)[C]1CCCC1 + [H] | 87.6 |
| C-C | O=C(O)[C]=NC1CCOC1 + [CH]1CCCC1 | 88.8 |
| C-C | O=[C]O + [C](=NC1CCOC1)C1CCCC1 | 89.0 |
| C-H | O=C(O)C(=NC1[CH]OCC1)C1CCCC1 + [H] | 93.3 |
| C-H | O=C(O)C(=NC1C[CH]OC1)C1CCCC1 + [H] | 94.1 |
| C-H | O=C(O)C(=NC1CCOC1)C1[CH]CCC1 + [H] | 97.3 |
| C-H | O=C(O)C(=NC1CCOC1)C1C[CH]CC1 + [H] | 97.8 |
| C-H | O=C(O)C(=NC1[CH]COC1)C1CCCC1 + [H] | 99.0 |
| C-O | O=[C]C(=NC1CCOC1)C1CCCC1 + [OH] | 109.6 |

## C#CCC(=O)Cc1ccccc1

| bond | radicals formed | bond dissociation enthalpy (kcal/mol) |
| --- | --- | --- |
| C-C | C#C[CH2] + O=[C]Cc1ccccc1 | 72.6 |
| C-C | C#CC[C]=O + [CH2]c1ccccc1 | 73.4 |
| C-H | C#CCC(=O)[CH]c1ccccc1 + [H] | 84.0 |
| C-H | C#C[CH]C(=O)Cc1ccccc1 + [H] | 84.6 |
| C-C | C#CCC([CH2])=O + [c]1ccccc1 | 97.0 |
| C-H | C#CCC(=O)Cc1c[c]ccc1 + [H] | 112.7 |
| C-H | C#CCC(=O)Cc1cc[c]cc1 + [H] | 113.0 |
| C-H | C#CCC(=O)Cc1[c]cccc1 + [H] | 113.1 |
| C-C | [C]#C + [CH2]C(=O)Cc1ccccc1 | 118.7 |
| C-H | [C]#CCC(=O)Cc1ccccc1 + [H] | 133.6 |